## Calculated electron affinities of radicals (gas phase, 298.15 K, from a machine-learned potential, ±0.5 kcal/mol)

| radical | anion | electron affinity (kcal/mol) |
| --- | --- | --- |
| [CH2]C(=O)OCN=CC | [CH2-]C(=O)OCN=CC | 46.8 |